**Computed isomers (isolated molecules, 298.15 K)**

**C8H14ClOP (±0.2 kcal/mol)**

isomer: ΔH relative to the lowest isomer listed (kcal/mol)
C=CO[C@H](/C=C/CCl)P(C)C: 0.0
C=CO[C@H](/C=C\CCl)P(C)C: 1.1

**C14H12FN5O2S (±0.3 kcal/mol)**

N/C(=C\NC(=O)c1noc(F)n1)c1ccnc2c1S[C@H]1CC[C@@H]21: 0.0
N/C(=C/NC(=O)c1noc(F)n1)c1ccnc2c1S[C@H]1CC[C@@H]21: 0.5
N/C(=C\NC(=O)c1noc(F)n1)c1ccnc2c1S[C@H]1CC[C@H]21: 22.0

**C4H7NO2 (±0.17 kcal/mol)**

O/C=C/C=N/CO: 7.1
O/C=C\C=N\CO: 0.0
O/C=C\C=N/CO: 9.1
O/C=C/C=N\CO: 9.3

**C14H12N2 (±0.7 kcal/mol)**

C=C(C)c1ccc(-c2ccc(C#N)cc2)[nH]1: 21.3
Nc1c[nH]c2cc(-c3ccccc3)ccc12: 5.1
N#Cc1ccc(-c2ccc(C3CC3)[nH]2)cc1: 33.5
C#CCc1ccnc(-c2ccc(C)cc2)n1: 44.1
CC#Cc1nccc(-c2ccc(C)cc2)n1: 43.9
Nc1cc2cccc(-c3ccccc3)c2[nH]1: 0.2
Nc1cccc2cc(-c3ccccc3)[nH]c12: 0.0
C#CCc1nccc(Cc2ccccc2)n1: 50.4

**C13H19F3N2O2 (±0.3 kcal/mol)**

CC[C@]1(OC(F)(F)F)[C@@H]2CCCC[C@]2(C#N)[C@H]1OCN: 2.5
CC[C@]1(OC(F)(F)F)[C@@H]2CCCC[C@@]2(C#N)[C@H]1OCN: 6.7
CC[C@]1(OC(F)(F)F)[C@H]2CCCC[C@@]2(C#N)[C@@H]1OCN: 0.0
CC[C@]1(OC(F)(F)F)[C@H]2CCCC[C@@]2(C#N)[C@H]1OCN: 2.5

**C7H10O (±0.4 kcal/mol)**

C#C[C@H]1C[C@@H]1OCC: 46.6
C#CC1(O)CCCC1: 17.2
C#COCC1CCC1: 54.4
O=C[C@H]1CC[C@@H]2C[C@@H]21: 0.0

**C9H23N3O2SSi (±0.7 kcal/mol)**

CN[C@]1(OC)[C@@H]([Si](C)(C)C)CO[C@]1(S)NN: 36.2
C[C@H](N)[Si@](C)(CS(N)(=O)=O)C1CCNCC1: 0.0

**C4H5ClO3 (±0.18 kcal/mol)**

O=C(O)C/C(O)=C/Cl: 0.0
O=C(O)C/C(O)=C\Cl: 1.1